Molecules in contact (computed, gas phase, best geometry found, against the relaxed molecules far apart, ±0.1 kcal/mol)

pair	energy gained on contact (kcal/mol)	closest contact
O=CC[P@@H]O with COC=O (methyl formate)	3.2	H···O 1.87 Å
C[P@@H]C(N)=O with CCl (chloromethane)	4.8	O···H 2.28 Å
C[C@@H](Cl)Br with CC=O (acetaldehyde)	5.1	H···O 2.22 Å
OC(O)CBr with O (water)	6.9	H···O 1.96 Å
C#C/C=C/C=O with F (hydrogen fluoride)	9.3	O···H 1.69 Å
O=c1cc[nH]c(=O)[nH]1 (uracil) with C[N+](=O)[O-] (nitromethane)	9.5	H···O 1.92 Å
NC(=O)[C@@H](O)Cl with Oc1ccccc1 (phenol)	10.1	O···H 1.88 Å
O[C@@H](Cl)Br with CC(C)=O (acetone)	10.6	H···O 1.72 Å